Calculated conformers (isolated molecules, atoms numbered as in the SMILES, hydrogens last, ±0.1 kcal/mol):

**C=C[C@H](OC/C=C/C(C)(C)C)[N+](=O)[O-]**

conformer	shape	energy above the lowest (kcal/mol)
1	C1-C2-C3-O4 -138°; C2-C3-O4-C5 161°; C3-O4-C5-C6 67°; O4-C5-C6-C7 -115°; C6-C7-C8-C9 119°	0.00
2	C1-C2-C3-O4 -140°; C2-C3-O4-C5 160°; C3-O4-C5-C6 66°; O4-C5-C6-C7 -115°; C6-C7-C8-C9 -2°	0.00
3	C1-C2-C3-O4 -138°; C2-C3-O4-C5 174°; C3-O4-C5-C6 -65°; O4-C5-C6-C7 114°; C6-C7-C8-C9 -123°	0.37
4	C1-C2-C3-O4 -8°; C2-C3-O4-C5 161°; C3-O4-C5-C6 -79°; O4-C5-C6-C7 -6°; C6-C7-C8-C9 2°	0.96
5	C1-C2-C3-O4 -4°; C2-C3-O4-C5 166°; C3-O4-C5-C6 178°; O4-C5-C6-C7 119°; C6-C7-C8-C9 2°	1.05

**C=C[C@H](OC/C=C\C(C)(C)C)[N+](=O)[O-]**

conformer	shape	energy above the lowest (kcal/mol)
1	C1-C2-C3-O4 -138°; C2-C3-O4-C5 169°; C3-O4-C5-C6 -65°; O4-C5-C6-C7 133°; C6-C7-C8-C9 -62°	0.00
2	C1-C2-C3-O4 -4°; C2-C3-O4-C5 167°; C3-O4-C5-C6 -174°; O4-C5-C6-C7 -119°; C6-C7-C8-C9 -121°	0.70
3	C1-C2-C3-O4 -139°; C2-C3-O4-C5 173°; C3-O4-C5-C6 -175°; O4-C5-C6-C7 -131°; C6-C7-C8-C9 65°	0.85
4	C1-C2-C3-O4 -5°; C2-C3-O4-C5 155°; C3-O4-C5-C6 69°; O4-C5-C6-C7 -119°; C6-C7-C8-C9 -123°	1.08
5	C1-C2-C3-O4 -4°; C2-C3-O4-C5 157°; C3-O4-C5-C6 70°; O4-C5-C6-C7 -129°; C6-C7-C8-C9 -180°	1.14